**Enthalpies of homolysis, computed (gas phase, 298.15 K, some bonds left out, from a machine-learned potential, ±2 kJ/mol)**

**CS(=O)(=O)COC(=O)NCF**

bond	radicals formed	enthalpy of homolysis (kJ/mol)
N-H	CS(=O)(=O)COC(=O)[N]CF + hydrogen atom ([H])	466.2
C-F	[CH2]NC(=O)OCS(C)(=O)=O + fluorine atom ([F])	460.8
C-H	[CH2]S(=O)(=O)COC(=O)NCF + hydrogen atom ([H])	437.2
C-N	CS(=O)(=O)CO[C]=O + [NH]CF	432.3
C-N	CS(=O)(=O)COC([NH])=O + [CH2]F	432.1
C-O	CS(=O)(=O)C[O] + O=[C]NCF	422.0
C-H	CS(=O)(=O)COC(=O)N[CH]F + hydrogen atom ([H])	421.0
C-H	CS(=O)(=O)[CH]OC(=O)NCF + hydrogen atom ([H])	420.1
C-O	[CH2]S(C)(=O)=O + [O]C(=O)NCF	373.2
C-S	methyl radical ([CH3]) + O=C(NCF)OC[S](=O)=O	302.5
C-S	C[S](=O)=O + [CH2]OC(=O)NCF	282.9

**CS(=O)(=O)COC(=O)NCN**

bond	radicals formed	enthalpy of homolysis (kJ/mol)
N-H	CS(=O)(=O)COC(=O)[N]CN + hydrogen atom ([H])	463.6
C-N	CS(=O)(=O)CO[C]=O + [NH]CN	438.4
C-H	[CH2]S(=O)(=O)COC(=O)NCN + hydrogen atom ([H])	436.3
N-H	CS(=O)(=O)COC(=O)NC[NH] + hydrogen atom ([H])	430.6
C-O	CS(=O)(=O)C[O] + NCN[C]=O	419.5
C-H	CS(=O)(=O)[CH]OC(=O)NCN + hydrogen atom ([H])	418.6
C-N	CS(=O)(=O)COC([NH])=O + [CH2]N	396.9
C-H	CS(=O)(=O)COC(=O)N[CH]N + hydrogen atom ([H])	395.7
C-O	[CH2]S(C)(=O)=O + NCNC([O])=O	372.6
C-N	[CH2]NC(=O)OCS(C)(=O)=O + amino radical ([NH2])	351.5
C-S	methyl radical ([CH3]) + NCNC(=O)OC[S](=O)=O	299.8
C-S	C[S](=O)=O + [CH2]OC(=O)NCN	283.8

**CS(=O)(=O)COC(=O)NC[N+](=O)[O-]**

bond	radicals formed	enthalpy of homolysis (kJ/mol)
N-H	CS(=O)(=O)COC(=O)[N]C[N+](=O)[O-] + hydrogen atom ([H])	475.4
C-H	[CH2]S(=O)(=O)COC(=O)NC[N+](=O)[O-] + hydrogen atom ([H])	439.2
C-N	CS(=O)(=O)CO[C]=O + [NH]C[N+](=O)[O-]	433.3
C-O	CS(=O)(=O)C[O] + O=[C]NC[N+](=O)[O-]	429.8
C-H	CS(=O)(=O)[CH]OC(=O)NC[N+](=O)[O-] + hydrogen atom ([H])	422.2
C-N	CS(=O)(=O)COC([NH])=O + [CH2][N+](=O)[O-]	414.5
C-H	CS(=O)(=O)COC(=O)N[CH][N+](=O)[O-] + hydrogen atom ([H])	382.0
C-O	[CH2]S(C)(=O)=O + [O]C(=O)NC[N+](=O)[O-]	380.9
C-S	methyl radical ([CH3]) + O=C(NC[N+](=O)[O-])OC[S](=O)=O	306.7
C-S	C[S](=O)=O + [CH2]OC(=O)NC[N+](=O)[O-]	285.6
C-N	[CH2]NC(=O)OCS(C)(=O)=O + O=[N+][O-]	234.9

**CS(=O)(=O)COC(=O)NCc1ccccc1**

bond	radicals formed	enthalpy of homolysis (kJ/mol)
C-H	CS(=O)(=O)COC(=O)NCc1cc[c]cc1 + hydrogen atom ([H])	472.7
C-H	CS(=O)(=O)COC(=O)NCc1c[c]ccc1 + hydrogen atom ([H])	472.0
C-H	CS(=O)(=O)COC(=O)NCc1[c]cccc1 + hydrogen atom ([H])	470.2
N-H	CS(=O)(=O)COC(=O)[N]Cc1ccccc1 + hydrogen atom ([H])	450.3
C-N	CS(=O)(=O)CO[C]=O + [NH]Cc1ccccc1	440.6
C-H	[CH2]S(=O)(=O)COC(=O)NCc1ccccc1 + hydrogen atom ([H])	438.0
C-O	CS(=O)(=O)C[O] + O=[C]NCc1ccccc1	421.7
C-H	CS(=O)(=O)[CH]OC(=O)NCc1ccccc1 + hydrogen atom ([H])	416.3
C-C	[CH2]NC(=O)OCS(C)(=O)=O + phenyl radical ([c]1ccccc1)	407.9
C-O	[CH2]S(C)(=O)=O + [O]C(=O)NCc1ccccc1	373.4
C-N	CS(=O)(=O)COC([NH])=O + benzyl radical ([CH2]c1ccccc1)	361.6
C-H	CS(=O)(=O)COC(=O)N[CH]c1ccccc1 + hydrogen atom ([H])	351.9
C-S	methyl radical ([CH3]) + O=C(NCc1ccccc1)OC[S](=O)=O	300.3
C-S	C[S](=O)=O + [CH2]OC(=O)NCc1ccccc1	286.3

**CSCNC(=O)OCBr**

bond	radicals formed	enthalpy of homolysis (kJ/mol)
N-H	CSC[N]C(=O)OCBr + hydrogen atom ([H])	453.6
C-N	CSC[NH] + O=[C]OCBr	435.9
C-H	CSCNC(=O)O[CH]Br + hydrogen atom ([H])	419.0
C-O	CSCN[C]=O + [O]CBr	405.8
C-H	[CH2]SCNC(=O)OCBr + hydrogen atom ([H])	397.8
C-H	CS[CH]NC(=O)OCBr + hydrogen atom ([H])	388.5
C-N	[CH2]SC + [NH]C(=O)OCBr	383.4
C-O	CSCNC([O])=O + [CH2]Br	368.9
C-S	methyl radical ([CH3]) + O=C(NC[S])OCBr	318.0
C-Br	[CH2]OC(=O)NCSC + bromine atom ([Br])	288.8
C-S	C[S] + [CH2]NC(=O)OCBr	287.1

**CSCNC(=O)OCC(=O)O**

bond	radicals formed	enthalpy of homolysis (kJ/mol)
O-H	CSCNC(=O)OCC([O])=O + hydrogen atom ([H])	466.9
C-O	CSCNC(=O)OC[C]=O + hydroxyl radical ([OH])	458.5
N-H	CSC[N]C(=O)OCC(=O)O + hydrogen atom ([H])	453.4
C-N	CSC[NH] + O=[C]OCC(=O)O	439.4
C-O	CSCN[C]=O + [O]CC(=O)O	425.9
C-H	[CH2]SCNC(=O)OCC(=O)O + hydrogen atom ([H])	400.6
C-H	CSCNC(=O)O[CH]C(=O)O + hydrogen atom ([H])	400.1
C-H	CS[CH]NC(=O)OCC(=O)O + hydrogen atom ([H])	391.2
C-N	[CH2]SC + [NH]C(=O)OCC(=O)O	381.4
C-C	[CH2]OC(=O)NCSC + O=[C]O	380.8
C-O	CSCNC([O])=O + [CH2]C(=O)O	353.8
C-S	methyl radical ([CH3]) + O=C(O)COC(=O)NC[S]	319.9
C-S	C[S] + [CH2]NC(=O)OCC(=O)O	289.9

**CSCNC(=O)OCC(C)=O**

bond	radicals formed	enthalpy of homolysis (kJ/mol)
N-H	CSC[N]C(=O)OCC(C)=O + hydrogen atom ([H])	453.3
C-N	CSC[NH] + CC(=O)CO[C]=O	438.8
C-O	CSCN[C]=O + CC(=O)C[O]	418.5
C-H	[CH2]C(=O)COC(=O)NCSC + hydrogen atom ([H])	405.0
C-H	[CH2]SCNC(=O)OCC(C)=O + hydrogen atom ([H])	400.0
C-H	CS[CH]NC(=O)OCC(C)=O + hydrogen atom ([H])	391.7
C-N	[CH2]SC + CC(=O)COC([NH])=O	380.8
C-C	CSCNC(=O)OC[C]=O + methyl radical ([CH3])	359.8
C-O	CSCNC([O])=O + [CH2]C(C)=O	350.9
C-C	[CH2]OC(=O)NCSC + acetyl radical (C[C]=O)	347.2
C-S	methyl radical ([CH3]) + CC(=O)COC(=O)NC[S]	320.3
C-S	C[S] + [CH2]NC(=O)OCC(C)=O	290.3

**CSCNC(=O)OCC(C)C**

bond	radicals formed	enthalpy of homolysis (kJ/mol)
N-H	CSC[N]C(=O)OCC(C)C + hydrogen atom ([H])	451.9
C-H	[CH2]C(C)COC(=O)NCSC + hydrogen atom ([H])	426.2
C-N	CSC[NH] + CC(C)CO[C]=O	426.1
C-O	CSCN[C]=O + CC(C)C[O]	417.3
C-H	CSCNC(=O)O[CH]C(C)C + hydrogen atom ([H])	412.8
C-H	CSCNC(=O)OC[C](C)C + hydrogen atom ([H])	407.9
C-H	[CH2]SCNC(=O)OCC(C)C + hydrogen atom ([H])	395.0
C-H	CS[CH]NC(=O)OCC(C)C + hydrogen atom ([H])	386.2
C-O	CSCNC([O])=O + [CH2]C(C)C	380.4
C-N	[CH2]SC + CC(C)COC([NH])=O	374.6
C-C	C[CH]COC(=O)NCSC + methyl radical ([CH3])	373.8
C-C	[CH2]OC(=O)NCSC + isopropyl radical (C[CH]C)	371.1
C-S	methyl radical ([CH3]) + CC(C)COC(=O)NC[S]	314.6
C-S	C[S] + [CH2]NC(=O)OCC(C)C	284.8